# Conformers (calculated, isolated molecules, atoms numbered as in the SMILES, hydrogens last, from a machine-learned potential, ±0.4 kJ/mol)

## C[C@@](N)(CN)c1ccnc2ccccc12

conformer  shape                                                                     relative energy (kJ/mol)
1          C1-C2-N3-H19 -72°; C1-C2-C4-N5 62°; C2-C4-N5-H23 72°; C1-C2-C6-C7 -11°    0.00
2          C1-C2-N3-H19 -57°; C1-C2-C4-N5 -67°; C2-C4-N5-H23 151°; C1-C2-C6-C7 122°  3.77
3          C1-C2-N3-H19 54°; C1-C2-C4-N5 -179°; C2-C4-N5-H23 -58°; C1-C2-C6-C7 116°  4.60
4          C1-C2-N3-H19 -75°; C1-C2-C4-N5 56°; C2-C4-N5-H23 155°; C1-C2-C6-C7 -9°    5.97
5          C1-C2-N3-H19 68°; C1-C2-C4-N5 -174°; C2-C4-N5-H23 71°; C1-C2-C6-C7 -110°  7.00

## O=C(/C=C/Cc1ccccc1)CBr

conformer  shape                                                                       relative energy (kJ/mol)
1          O1-C2-C3-C4 -1°; C3-C4-C5-C6 -2°; C4-C5-C6-C7 86°; O1-C2-C12-Br13 119°      0.00
2          O1-C2-C3-C4 178°; C3-C4-C5-C6 0°; C4-C5-C6-C7 89°; O1-C2-C12-Br13 106°      2.35
3          O1-C2-C3-C4 178°; C3-C4-C5-C6 -117°; C4-C5-C6-C7 58°; O1-C2-C12-Br13 107°   2.49
4          O1-C2-C3-C4 3°; C3-C4-C5-C6 -116°; C4-C5-C6-C7 -113°; O1-C2-C12-Br13 -119°  2.63
5          O1-C2-C3-C4 -3°; C3-C4-C5-C6 116°; C4-C5-C6-C7 -82°; O1-C2-C12-Br13 119°    3.23

## CC(=O)O/C(=C/N)C1CC1

conformer  shape                                                                      relative energy (kJ/mol)
1          C1-C2-O4-C5 -177°; C2-O4-C5-C6 -120°; C5-C6-N7-H15 146°; O4-C5-C8-C9 120°  0.00
2          C1-C2-O4-C5 -177°; C2-O4-C5-C6 -94°; C5-C6-N7-H15 -147°; O4-C5-C8-C9 -61°  1.76
3          C1-C2-O4-C5 178°; C2-O4-C5-C6 94°; C5-C6-N7-H15 18°; O4-C5-C8-C9 61°       3.00
4          C1-C2-O4-C5 7°; C2-O4-C5-C6 -112°; C5-C6-N7-H15 152°; O4-C5-C8-C9 30°      19.17
5          C1-C2-O4-C5 -6°; C2-O4-C5-C6 83°; C5-C6-N7-H15 -21°; O4-C5-C8-C9 130°      24.88